## Electron affinities of radicals, computed (gas phase, 298.15 K, ±0.5 kcal/mol)

{"radical": "C[C](C(=O)O)c1ccc([N+](=O)[O-])cc1", "anion": "C[C-](C(=O)O)c1ccc([N+](=O)[O-])cc1", "electron_affinity_kcal_per_mol": 63.7}
{"radical": "CC(C([O])=O)c1ccc([N+](=O)[O-])cc1", "anion": "CC(C(=O)[O-])c1ccc([N+](=O)[O-])cc1", "electron_affinity_kcal_per_mol": 92.1}
{"radical": "C[C](C(=O)O)c1ccco1", "anion": "C[C-](C(=O)O)c1ccco1", "electron_affinity_kcal_per_mol": 43.6}
{"radical": "CC(C([O])=O)c1ccco1", "anion": "CC(C(=O)[O-])c1ccco1", "electron_affinity_kcal_per_mol": 83.0}
{"radical": "C[C](C(=O)O)c1cccs1", "anion": "C[C-](C(=O)O)c1cccs1", "electron_affinity_kcal_per_mol": 43.0}
{"radical": "CC(C([O])=O)c1cccs1", "anion": "CC(C(=O)[O-])c1cccs1", "electron_affinity_kcal_per_mol": 83.9}
{"radical": "C[C](C(=O)O)c1ccncc1", "anion": "C[C-](C(=O)O)c1ccncc1", "electron_affinity_kcal_per_mol": 51.3}
{"radical": "CC(C([O])=O)c1ccncc1", "anion": "CC(C(=O)[O-])c1ccncc1", "electron_affinity_kcal_per_mol": 87.7}